# Bond lengths and angles (calculated, gas phase, atoms numbered as in the SMILES, hydrogens last)

## C=CC/C(=N\O)C(=O)OC

bond	length (Å)
C1=C2	1.331
C2-C3	1.504
C3-C4	1.500
C4=N5	1.280
N5-O6	1.393
C4-C7	1.496
C7=O8	1.207
C7-O9	1.331
O9-C10	1.432

angle	value (degrees)
C1-C2-C3	123.4
C2-C3-C4	110.3
C3-C4-N5	125.8
C3-C4-C7	117.7
N5-C4-C7	116.5
C4-N5-O6	111.0
C4-C7-O8	122.0
C4-C7-O9	113.8
O8-C7-O9	124.2
C7-O9-C10	114.1

## C=CC/C(=N\O)C(C)=O

bond	length (Å)
C1=C2	1.331
C2-C3	1.504
C3-C4	1.499
C4=N5	1.282
N5-O6	1.392
C4-C7	1.500
C7-C8	1.503
C7=O9	1.214

angle	value (degrees)
C1-C2-C3	123.4
C2-C3-C4	110.3
C3-C4-N5	125.7
C3-C4-C7	119.2
N5-C4-C7	115.0
C4-N5-O6	111.6
C4-C7-C8	118.5
C4-C7-O9	119.0
C8-C7-O9	122.4

## C=CC/C(=N\O)C1CC1

bond	length (Å)
C1=C2	1.332
C2-C3	1.502
C3-C4	1.506
C4=N5	1.279
N5-O6	1.411
C4-C7	1.480
C7-C8	1.497
C8-C9	1.500
C9-C7	1.514

angle	value (degrees)
C1-C2-C3	124.0
C2-C3-C4	110.2
C3-C4-N5	124.3
C3-C4-C7	117.7
N5-C4-C7	118.1
C4-N5-O6	111.3
C4-C7-C8	121.3
C4-C7-C9	118.6
C8-C7-C9	59.8
C7-C8-C9	60.7
C8-C9-C7	59.5

## C=CC/C(=N/O)N(C)C

bond	length (Å)
C1=C2	1.331
C2-C3	1.499
C3-C4	1.511
C4=N5	1.290
N5-O6	1.420
C4-N7	1.376
N7-C8	1.449
N7-C9	1.451

angle	value (degrees)
C1-C2-C3	124.4
C2-C3-C4	112.7
C3-C4-N5	113.0
C3-C4-N7	117.5
N5-C4-N7	129.3
C4-N5-O6	113.3
C4-N7-C8	119.6
C4-N7-C9	123.1
C8-N7-C9	114.2

## C=CC/C(=N/O)Oc1ccccc1

bond	length (Å)
C1=C2	1.331
C2-C3	1.502
C3-C4	1.500
C4=N5	1.275
N5-O6	1.400
C4-O7	1.361
O7-C8	1.380
C8:C9	1.387
C9:C10	1.389
C10:C11	1.392
C11:C12	1.390
C12:C13	1.391
C13:C8	1.389

angle	value (degrees)
C1-C2-C3	123.6
C2-C3-C4	111.3
C3-C4-N5	118.9
C3-C4-O7	119.4
N5-C4-O7	121.3
C4-N5-O6	111.8
C4-O7-C8	117.9
O7-C8-C9	117.4
O7-C8-C13	121.3
C9-C8-C13	121.2
C8-C9-C10	119.1
C9-C10-C11	120.4
C10-C11-C12	119.7
C11-C12-C13	120.4

## C=CC/C(=N\O)Oc1ccccc1

bond	length (Å)
C1=C2	1.331
C2-C3	1.503
C3-C4	1.496
C4=N5	1.274
N5-O6	1.416
C4-O7	1.355
O7-C8	1.394
C8:C9	1.384
C9:C10	1.391
C10:C11	1.390
C11:C12	1.392
C12:C13	1.389
C13:C8	1.386

angle	value (degrees)
C1-C2-C3	123.6
C2-C3-C4	110.7
C3-C4-N5	127.4
C3-C4-O7	113.1
N5-C4-O7	119.5
C4-N5-O6	109.8
C4-O7-C8	117.1
O7-C8-C9	118.8
O7-C8-C13	119.3
C9-C8-C13	121.7
C8-C9-C10	118.9
C9-C10-C11	120.2
C10-C11-C12	119.9
C11-C12-C13	120.3